# Proton affinities (computed, isolated molecules, 298.15 K, ±2 kJ/mol)

## CC(C)c1c[nH]c(S(C)(=O)=O)n1

{"ion_formed": "CC(C)c1c[nH]c(S(C)(=O)=O)[nH+]1", "atom": "N", "proton_affinity_kj_per_mol": 925.3}
{"ion_formed": "CC(C)c1c[nH]c(S(C)(=O)=[OH+])n1", "atom": "O", "proton_affinity_kj_per_mol": 824.2}

## CC(C)c1c[nH]c(S)n1

{"ion_formed": "CC(C)c1c[nH]c(S)[nH+]1", "atom": "N", "proton_affinity_kj_per_mol": 962.7}
{"ion_formed": "CC(C)c1c[nH]c([SH2+])n1", "atom": "S", "proton_affinity_kj_per_mol": 770.8}

## CC(C)c1nc(Br)c[nH]1

{"ion_formed": "CC(C)c1[nH]cc(Br)[nH+]1", "atom": "N", "proton_affinity_kj_per_mol": 950.6}